Geometry (computed, isolated molecules, Å, at the energy minimum):

CN(C)c1cnc2c(c1)CCCC2, C11H16N2

29
C11H16N2
C -2.591 0.924 1.102
H 0.869 -3.459 -1.966
H -2.940 0.177 1.822
C -0.118 0.700 0.575
H 1.142 1.429 2.136
C -2.204 2.198 1.842
H 2.994 -1.921 -0.453
H 0.382 -2.465 -3.350
H -2.075 3.015 1.127
H 1.915 0.366 0.034
H -1.004 1.129 3.265
H -0.663 2.852 3.220
H 3.273 -0.407 -1.332
H -3.004 2.492 2.523
C -0.899 1.988 2.598
C 0.578 -0.852 -1.149
H -1.111 -1.892 -2.021
N -1.755 -0.584 -0.594
H 0.477 2.675 1.102
C 0.236 1.738 1.613
H -3.417 1.097 0.413
C -1.442 0.335 0.327
H 2.046 -3.005 -3.213
C -0.786 -1.155 -1.300
N 1.556 -1.443 -1.947
H 3.558 -1.940 -2.135
C 0.889 0.091 -0.166
C 2.910 -1.428 -1.430
C 1.187 -2.658 -2.645

Rotational constants (GHz): 1.979, 0.470, 0.389

CN(C)c1cncc(C#N)n1, C7H8N4

19
C7H8N4
N 1.580 -0.256 1.987
C 0.017 -0.145 0.167
H -2.181 -0.591 -2.248
C 1.535 1.084 2.025
C 0.736 3.222 1.152
C -1.408 0.012 -1.780
H 2.131 1.592 2.767
H -1.373 -2.524 -1.667
H 0.902 -1.940 1.050
N -0.785 -0.779 -0.732
N 0.002 1.189 0.184
H -0.727 -2.764 -0.052
C 0.844 -0.862 1.077
H 0.373 -2.427 -1.402
N 0.743 4.378 1.215
C 0.755 1.780 1.119
H -1.854 0.903 -1.352
C -0.606 -2.196 -0.972
H -0.685 0.324 -2.539

Rotational constants (GHz): 2.126, 0.789, 0.580

CN(C)c1cncc(N[C@H](OCC(=O)O)C(=O)O)n1, C10H14N4O5

33
C10H14N4O5
C 2.547 1.243 -1.640
C 1.683 -1.800 0.327
H -1.228 0.770 1.135
C -2.192 -1.717 1.519
N 1.941 2.336 -2.097
H 4.509 -0.350 -0.701
H -1.712 2.740 -0.812
H -1.718 -3.179 2.578
H 4.153 -2.004 -0.227
H 3.726 -1.445 -1.854
C -0.004 1.621 -0.946
H 3.570 1.092 -1.946
H 2.336 -2.500 0.842
H -3.406 0.576 2.192
O -3.073 3.225 0.804
C -2.135 -1.222 0.093
H -2.676 -1.930 -0.533
N 2.502 -0.759 -0.260
C 1.877 0.336 -0.801
O -1.635 -2.925 1.649
H 0.190 3.437 -2.115
N 0.584 0.520 -0.487
O -2.672 -1.109 2.446
C -1.970 1.126 0.415
C 0.680 2.544 -1.750
H -1.091 -1.196 -0.228
H 1.102 -2.348 -0.423
C 3.786 -1.156 -0.799
H 0.994 -1.370 1.047
N -1.328 1.824 -0.635
C -2.950 2.073 1.122
O -3.633 1.522 2.114
O -2.758 0.023 -0.030

Rotational constants (GHz): 0.501, 0.282, 0.193

CN(C)c1cncc(S(=O)(=O)[C@](S)(C=O)[P@](C)CCCO)n1, C12H20N3O4PS2

42
C12H20N3O4PS2
N -2.567 0.466 -3.001
C 0.646 -0.580 -2.078
C 1.151 -1.168 -3.214
C 2.461 2.372 3.500
S 1.607 -0.479 -0.591
C 0.520 -1.230 0.638
H -0.418 -0.787 3.523
H 1.087 1.616 2.056
H -4.413 0.799 -3.868
H -3.111 0.581 -5.026
C 2.364 0.007 2.688
H -3.777 -0.825 -4.172
C -1.328 -0.082 -3.066
H 2.916 -0.290 3.589
S -0.089 -2.842 0.083
C -0.818 -0.685 -4.254
N -0.565 -0.042 -1.972
C -3.082 0.841 -1.694
H -3.274 -0.030 -1.064
N 0.389 -1.207 -4.324
H -4.004 1.397 -1.838
C -0.673 -0.333 0.895
H 0.775 1.081 3.711
C 1.559 1.267 2.975
H -1.419 -0.742 -5.149
H 2.926 2.064 4.436
H -0.445 0.740 0.928
H 3.122 0.204 1.928
C -3.511 0.232 -4.076
O -1.780 -0.766 1.101
O 1.757 0.904 -0.237
H -0.466 -2.516 3.146
H 0.638 -1.919 4.389
O 2.766 -1.305 -0.746
C 0.182 -1.688 3.426
H 1.137 -3.381 0.017
H -2.362 1.472 -1.181
H 1.405 3.915 2.976
P 1.553 -1.579 2.211
H 2.135 -1.609 -3.245
H 3.261 2.569 2.780
O 1.746 3.560 3.799

Rotational constants (GHz): 0.352, 0.149, 0.140

CN(C)c1cncc(S(=O)(=O)[C@](S)(C=O)[P@@](C)CCCO)n1, C12H20N3O4PS2

42
C12H20N3O4PS2
P -1.021 0.091 -2.579
C -2.591 -0.853 -2.353
H -5.205 -1.257 -3.141
H -1.433 -0.062 3.036
H 4.227 1.214 4.437
H -2.711 -1.397 -3.296
H -2.492 -1.604 -1.569
O -2.187 0.347 0.634
H -3.871 0.802 -2.884
O -5.030 -1.766 -1.138
N 3.533 1.148 2.455
H 4.554 -0.316 3.601
O 2.263 -0.352 -1.312
N 1.413 0.965 1.555
H 0.957 -0.858 -3.660
C -5.095 -0.780 -2.160
H 1.223 -2.017 -0.488
O -0.760 2.230 -0.140
C -0.111 -0.192 -0.905
C 1.694 0.342 3.839
C -3.815 0.026 -2.117
C -0.082 -1.159 -3.542
H -5.855 -2.252 -1.130
H 3.371 2.171 0.643
C 1.288 0.348 -1.186
C 0.135 0.655 1.748
H 5.463 1.144 3.191
S -0.897 0.881 0.321
H 5.021 1.863 1.207
H 1.316 1.435 -1.341
H -0.124 -2.146 -3.082
C 2.224 0.821 2.605
S -0.097 -1.880 -0.276
N 0.421 0.045 3.997
H 2.333 0.199 4.698
C 4.486 0.769 3.478
C -0.391 0.196 2.934
H 4.055 0.555 0.486
H -0.540 -1.201 -4.530
H -3.739 0.521 -1.151
H -5.951 -0.119 -2.004
C 4.023 1.444 1.119

Rotational constants (GHz): 0.440, 0.145, 0.126